Calculated bonds broken and formed (isolated molecules, 298.15 K, bond dissociation enthalpies in kJ/mol, ±2 kJ/mol):

FC=CC=NC1CO1 + S (hydrogen sulfide) -> SC1CO1 (mercaptooxirane) + N=CC=CF
Broken: C-N in FC=CC=NC1CO1 363.5, S-H in S (hydrogen sulfide) 380.5
Formed: C-S in SC1CO1 (mercaptooxirane) 330.7, N-H in N=CC=CF 382.5
ΔH = 744.0 - 713.2 = 30.8 kJ/mol

N#CCC=CC=N + O (water) -> N=CO + C=CCC#N
Broken: C-C in N#CCC=CC=N 434.7, O-H in O (water) 496.4
Formed: C-O in N=CO 452.5, C-H in C=CCC#N 470.3
ΔH = 931.1 - 922.8 = 8.3 kJ/mol